# Computed bond dissociation enthalpy by substituent (isolated molecules, 298.15 K, ±0.02 eV)

| substituent | molecule | product | bond dissociation enthalpy (eV) |
| --- | --- | --- | --- |
| trifluoromethyl | C=CCOC(=N)CC(F)(F)F | C=CC[O] + N=[C]CC(F)(F)F | 4.248 |
| H | C=CCOC(C)=N | C=CC[O] + C[C]=N | 4.256 |
| isopropyl | C=CCOC(=N)CC(C)C | C=CC[O] + CC(C)C[C]=N | 4.268 |
| 2-furyl | C=CCOC(=N)Cc1ccco1 | C=CC[O] + N=[C]Cc1ccco1 | 4.341 |
| trifluoromethoxy | C=CCOC(=N)COC(F)(F)F | C=CC[O] + N=[C]COC(F)(F)F | 4.356 |

| substituent | molecule | product | bond dissociation enthalpy (eV) |
| --- | --- | --- | --- |
| methylsulfonyl | CCN1CCOC(S(C)(=O)=O)C1 | CCN1[CH]C(S(C)(=O)=O)OCC1 + [H] | 3.885 |
| methylthio | CCN1CCOC(SC)C1 | CCN1[CH]C(SC)OCC1 + [H] | 3.941 |
| dimethylamino | CCN1CCOC(N(C)C)C1 | CCN1[CH]C(N(C)C)OCC1 + [H] | 3.978 |
| benzyl | CCN1CCOC(Cc2ccccc2)C1 | CCN1[CH]C(Cc2ccccc2)OCC1 + [H] | 4.035 |
| methyl | CCN1CCOC(C)C1 | CCN1[CH]C(C)OCC1 + [H] | 4.037 |

| substituent | molecule | product | bond dissociation enthalpy (eV) |
| --- | --- | --- | --- |
| hydroxy | O=C(CO)Cc1ccc(C(F)(F)F)cc1 | O=C([CH]O)Cc1ccc(C(F)(F)F)cc1 + [H] | 3.492 |
| 2-hydroxyethyl | O=C(CCCO)Cc1ccc(C(F)(F)F)cc1 | O=C([CH]CCO)Cc1ccc(C(F)(F)F)cc1 + [H] | 3.972 |
| cyano | N#CCC(=O)Cc1ccc(C(F)(F)F)cc1 | N#C[CH]C(=O)Cc1ccc(C(F)(F)F)cc1 + [H] | 3.982 |
| methoxymethyl | COCCC(=O)Cc1ccc(C(F)(F)F)cc1 | COC[CH]C(=O)Cc1ccc(C(F)(F)F)cc1 + [H] | 4.070 |
| H | CC(=O)Cc1ccc(C(F)(F)F)cc1 | [CH2]C(=O)Cc1ccc(C(F)(F)F)cc1 + [H] | 4.180 |